Bond dissociation enthalpy by substituent (calculated, gas phase, 298.15 K, from a machine-learned potential, ±0.5 kcal/mol)

substituent,molecule,product,bond dissociation enthalpy (kcal/mol)
fluoro,CCc1cccc(OCF)c1,CCc1c[c]cc(OCF)c1 + [H],112.6
cyano,CCc1cccc(OCC#N)c1,CCc1c[c]cc(OCC#N)c1 + [H],112.7
mercapto,CCc1cccc(OCS)c1,CCc1c[c]cc(OCS)c1 + [H],112.5
benzyl,CCc1cccc(OCCc2ccccc2)c1,CCc1c[c]cc(OCCc2ccccc2)c1 + [H],112.3
hydroxy,CCc1cccc(OCO)c1,CCc1c[c]cc(OCO)c1 + [H],112.4
methylthio,CCc1cccc(OCSC)c1,CCc1c[c]cc(OCSC)c1 + [H],112.5
aminomethyl,CCc1cccc(OCCN)c1,CCc1c[c]cc(OCCN)c1 + [H],112.3
dimethylamino,CCc1cccc(OCN(C)C)c1,CCc1c[c]cc(OCN(C)C)c1 + [H],112.2

substituent,molecule,product,bond dissociation enthalpy (kcal/mol)
propargyl,C#CCC(N)CC(C)C,C#CC[CH]N + [CH2]C(C)C,83.1
methyl,CC(C)CC(C)N,[CH2]C(C)C + C[CH]N,82.2
carboxymethyl,CC(C)CC(N)CC(=O)O,[CH2]C(C)C + N[CH]CC(=O)O,82.6
chloromethyl,CC(C)CC(N)CCl,[CH2]C(C)C + N[CH]CCl,80.2
H,CC(C)CCN,[CH2]C(C)C + [CH2]N,81.5
tert-butyl,CC(C)CC(N)C(C)(C)C,[CH2]C(C)C + CC(C)(C)[CH]N,80.6
aminomethyl,CC(C)CC(N)CN,[CH2]C(C)C + N[CH]CN,80.9
benzyl,CC(C)CC(N)Cc1ccccc1,[CH2]C(C)C + N[CH]Cc1ccccc1,82.5